Computed geometry (isolated molecules, Å, at the energy minimum)

14
C4H8S2
C -1.31 -0.86 -1.38
H -2.32 -0.02 0.39
C 2.27 0.56 1.40
H -0.38 0.31 1.77
H -0.30 -1.12 -1.67
S -2.02 0.29 -2.60
H 2.06 1.59 1.14
H 3.33 0.35 1.24
H 2.03 0.37 2.44
H -1.93 -1.75 -1.46
C -1.35 -0.30 0.01
C -0.28 -0.12 0.78
H -1.14 1.27 -2.39
S 1.36 -0.58 0.34
SMILES: CS/C=C\CS

17
C5H7F3O2
O -2.19 -0.11 0.74
C -1.45 -0.28 -0.47
C -2.46 -1.26 -0.07
O 0.66 1.65 -0.87
H 0.99 2.49 -0.56
F 2.27 -0.37 1.59
C 0.73 0.71 0.17
C 0.02 -0.55 -0.28
H -1.70 0.43 -1.25
H 0.25 1.08 1.09
H -2.14 -2.20 0.36
H 0.46 -0.89 -1.22
C 2.18 0.43 0.52
H 0.14 -1.33 0.47
H -3.42 -1.26 -0.56
F 2.85 -0.14 -0.47
F 2.81 1.58 0.82
SMILES: O[C@@H](C[C@H]1CO1)C(F)(F)F

40
C17H19NO3
C -0.47 0.24 2.43
H 1.41 -0.19 -0.43
H 1.16 -1.07 1.84
O -0.51 -1.46 0.69
C 0.33 -0.53 1.38
H -0.29 2.74 1.23
H -2.04 -6.01 2.76
H -1.76 2.62 0.28
C 2.89 2.98 -5.20
C -1.77 -3.41 0.60
H 1.19 2.85 -0.88
H -0.35 2.95 -1.68
C 1.75 2.46 -3.47
C -2.18 -4.63 1.12
C -0.97 2.03 0.74
N 2.01 3.72 -3.30
C 0.41 2.24 -1.33
C -0.82 -4.27 3.06
C -1.71 -5.06 2.36
H 0.23 0.87 2.98
H -0.88 0.60 -0.85
H -2.12 -3.06 -0.36
C -1.55 1.09 1.79
H 0.30 -2.44 3.12
H -2.88 -5.23 0.56
C -0.87 -2.61 1.31
H -0.44 -4.59 4.02
O 0.81 0.41 -2.85
C -0.19 1.27 -0.33
H 1.62 1.06 0.81
C -0.39 -3.04 2.54
C 2.74 4.07 -4.42
H -0.90 -0.46 3.15
C 0.89 0.41 0.32
H -2.29 0.43 1.32
C 0.97 1.57 -2.56
O 2.26 1.94 -4.60
H 3.11 5.07 -4.57
H 3.38 2.78 -6.13
H -2.08 1.66 2.56
SMILES: O=C(C[C@@H]1CCC[C@@H](Oc2ccccc2)C1)c1ncco1

40
C17H19NO3
H 0.52 -1.52 0.34
C -0.36 -1.72 2.85
C -1.95 -2.32 5.96
C 3.00 -0.33 0.17
O -1.19 -2.72 4.91
H -2.85 1.19 -5.90
H 2.70 1.72 -0.44
C 2.64 0.72 -0.88
O 0.24 -2.73 2.57
C -0.28 2.45 -4.06
H 3.02 -1.32 -0.29
H -2.46 -0.71 -4.36
C -2.07 1.24 -5.14
C -1.85 0.18 -4.29
O 0.96 1.54 -2.32
H -0.31 0.39 2.58
N -1.78 -0.60 4.56
C -0.85 0.23 -3.31
C -1.28 2.38 -5.02
H -1.43 3.22 -5.69
H -2.92 -0.40 6.39
C 2.01 -0.33 1.32
C -2.32 -1.03 5.76
H 0.34 3.33 -3.96
C -1.13 -1.63 4.11
H -1.45 -0.45 1.58
H 2.26 -1.12 2.04
H 3.33 0.69 -1.72
C 0.58 -0.53 0.82
C 0.24 0.53 -0.22
H -2.13 -3.05 6.74
C -0.43 -0.50 1.96
H 1.18 -0.47 -1.88
H 2.06 0.63 1.85
H 4.01 -0.14 0.54
C -0.06 1.37 -3.20
H -0.71 -0.62 -2.66
H 0.28 1.53 0.24
H -0.78 0.40 -0.59
C 1.23 0.50 -1.37
SMILES: O=C(C[C@@H]1CCC[C@H](Oc2ccccc2)C1)c1ncco1

27
C9H15NO2
H -2.41 3.88 -2.05
H 1.77 -1.52 1.97
H -0.45 0.92 -0.89
H -3.53 4.58 -0.07
C -1.89 3.04 -1.60
H 2.95 -1.34 -0.91
C -3.06 3.77 0.47
C 1.36 -3.52 -0.68
H 3.72 -1.57 0.67
N 2.06 -2.79 0.37
C -0.77 0.93 0.15
C -0.21 -0.12 1.03
H -0.82 3.18 -1.74
C 1.21 -1.99 1.16
C -2.22 2.92 -0.14
O -0.46 -0.24 2.21
H -1.88 1.78 1.68
H -3.29 3.67 1.52
C -1.62 1.84 0.63
C 3.22 -2.08 -0.15
H 2.04 -4.25 -1.12
H 0.99 -2.86 -1.47
H -2.16 2.13 -2.14
H 0.52 -4.05 -0.25
H 3.91 -2.79 -0.59
H 0.40 -2.59 1.58
O 0.62 -0.93 0.36
SMILES: C=C(C)/C=C/C(=O)OCN(C)C

27
C9H15NO2
C 0.63 -2.90 -0.52
H 2.39 -2.69 0.68
H -0.42 -1.70 -1.97
H -0.70 1.99 2.33
C -0.96 2.91 1.80
C 0.83 -4.22 -0.55
H -1.09 -1.63 -0.36
H -2.86 2.04 0.17
C 1.85 -0.76 0.23
C 0.39 2.60 -0.16
H 2.64 -0.41 0.87
H 1.73 -4.67 -0.13
C 1.11 0.33 -0.44
C 1.66 -2.09 0.14
H -1.79 1.65 -1.19
H -1.97 3.21 2.09
O 1.08 1.41 0.36
H -0.27 3.70 2.10
H 0.11 -4.89 -1.01
H -1.33 -3.09 -1.33
H -1.65 0.75 0.34
H 1.01 3.42 0.18
C -0.62 -2.30 -1.08
H 0.37 2.53 -1.24
N -0.92 2.75 0.35
O 0.64 0.30 -1.55
C -1.85 1.74 -0.11
SMILES: C=C(C)/C=C\C(=O)OCN(C)C